Reaction thermochemistry, computed (gas phase, 298.15 K, ±0.6 kcal/mol)

reaction: type, ΔH (kcal/mol)
- COCC=NCO + ClCl (chlorine) = COCC=NC(O)Cl + Cl (hydrogen chloride): chlorination of a saturated carbon, -33.9
- COCC=NCO = COCC=NC=O + [H][H] (hydrogen): loss of hydrogen from the alcohol, 12.9
- COCC=NCOC + C (methane) = CC=NCOC + COC (dimethyl ether): exchange of groups with methane, 3.0
- COCC=NCOC + ClCl (chlorine) = COCC=NCOCCl + Cl (hydrogen chloride): chlorination of a saturated carbon, -32.0
- COCC=NCOC(C)=O + C (methane) = CC (ethane) + COCC=NCOC=O: exchange of groups with methane, 10.9
- COCC=NCOC(C)=O + ClCl (chlorine) = COCC=NCOC(=O)CCl + Cl (hydrogen chloride): chlorination of a saturated carbon, -22.0
- COCC=NC[N+](=O)[O-] + ClCl (chlorine) = O=[N+]([O-])CN=CCOCCl + Cl (hydrogen chloride): chlorination of a saturated carbon, -31.4
- COCC=NC[N+](=O)[O-] + C (methane) = CC=NC[N+](=O)[O-] + COC (dimethyl ether): exchange of groups with methane, 2.7
- COCC=NCc1ccccc1 + C (methane) = CC=NCc1ccccc1 + COC (dimethyl ether): exchange of groups with methane, 3.1
- COCC=NCc1ccccc1 + C (methane) = C=NCc1ccccc1 + CCOC: exchange of groups with methane, 6.0
- COCN=CCBr + ClCl (chlorine) = COC(Cl)N=CCBr + Cl (hydrogen chloride): chlorination of a saturated carbon, -32.1
- COCN=CCBr + N (ammonia) = COCN=CCN + Br (hydrogen bromide): exchange of bromine for amino, 3.9